**Geometry, calculated (isolated molecules, Å, at the energy minimum)**

24
C8H14O2
H 2.86 1.02 0.88
H -0.50 -2.02 1.76
H -2.71 -3.24 -1.00
O 1.71 4.09 -0.07
C -2.39 -2.21 -1.14
C -1.39 -2.20 1.16
C -1.15 -1.91 -0.31
H 3.60 3.27 0.09
H 1.69 3.90 -1.02
H -3.22 -1.56 -0.83
H -1.70 -3.24 1.30
H 2.69 3.50 1.57
C 1.00 1.33 0.01
H -0.33 -2.55 -0.66
C 2.60 3.18 0.53
O 1.43 -0.96 0.40
H -2.22 -2.04 -2.20
C 2.17 1.76 0.49
H -2.20 -1.57 1.54
C 0.65 -0.12 0.02
H -1.45 0.22 -0.07
C -0.72 -0.46 -0.52
H 0.26 2.03 -0.36
H -0.70 -0.21 -1.58

Structure: CC(C)CC(=O)/C=C/CO

24
C8H14OS
H -0.49 2.62 -1.51
C 1.79 -1.42 -0.93
H 1.69 -0.44 -1.39
H -3.35 2.14 -0.54
C -1.85 0.84 0.08
H 2.51 -3.11 1.11
H -0.24 3.61 0.79
C -2.28 1.96 -0.51
H 1.24 -2.15 -1.53
C -1.42 3.01 -1.14
C 1.46 -2.80 1.14
H -2.58 0.14 0.47
H 1.14 -2.80 2.18
H 2.85 -1.70 -0.96
S -1.06 4.35 0.04
C 1.29 -1.42 0.51
H 0.88 -3.55 0.60
H -0.58 -1.17 1.57
H 1.86 -0.69 1.08
H -1.96 3.50 -1.95
H -0.78 -1.62 -0.10
C -0.17 -1.00 0.57
O 0.48 1.26 0.16
C -0.43 0.45 0.24

Structure: CC(C)CC(=O)/C=C\CS